Conformers of COc1cc(B(O)O)c(O[C@H](C#N)S(N)(=O)=O)cc1OCO (calculated, gas phase, atoms numbered as in the SMILES, hydrogens last, from a machine-learned potential, ±0.4 kJ/mol)

conformer	shape	ΔE (kJ/mol)
1	C1-O2-C3-C4 -1°; C4-C5-B6-O7 20°; C5-B6-O7-H27 -177°; C5-B6-O8-H28 5°; C5-C9-O10-C11 -140°; hydrogen bond O8-H···O17 1.98 Å	0.00
2	C1-O2-C3-C4 1°; C4-C5-B6-O7 -8°; C5-B6-O7-H27 178°; C5-B6-O8-H28 179°; C5-C9-O10-C11 175°; hydrogen bond N15-H···O8 2.21 Å	11.49
3	C1-O2-C3-C4 0°; C4-C5-B6-O7 24°; C5-B6-O7-H27 -176°; C5-B6-O8-H28 -173°; C5-C9-O10-C11 -86°	17.37
4	C1-O2-C3-C4 -107°; C4-C5-B6-O7 -14°; C5-B6-O7-H27 177°; C5-B6-O8-H28 -3°; C5-C9-O10-C11 -85°	17.39
5	C1-O2-C3-C4 -1°; C4-C5-B6-O7 -152°; C5-B6-O7-H27 -172°; C5-B6-O8-H28 -176°; C5-C9-O10-C11 -88°	17.83